# Conformers of CC(=O)C[C@](O)(C#N)C(N)=O, computed (isolated molecules, atoms numbered as in the SMILES, hydrogens last, ±0.004 eV)

conformer,shape,relative energy (eV)
1,C1-C2-C4-C5 -150°; C2-C4-C5-O6 -64°; C4-C5-O6-H17 49°; C4-C5-C9-N10 -155°; C5-C9-N10-H18 8°; hydrogen bond O6-H···O3 1.91 Å,0.000
2,C1-C2-C4-C5 158°; C2-C4-C5-O6 59°; C4-C5-O6-H17 -53°; C4-C5-C9-N10 -134°; C5-C9-N10-H18 3°; hydrogen bond O6-H···O3 1.91 Å,0.014
3,C1-C2-C4-C5 -158°; C2-C4-C5-O6 163°; C4-C5-O6-H17 127°; C4-C5-C9-N10 63°; C5-C9-N10-H18 179°; hydrogen bond O6-H···O11 1.86 Å; hydrogen bond N10-H···O3 1.89 Å,0.026